Relaxed molecules, computed positions (Å). Atoms in no particular order

22
C8H10N2O2
H -2.960 -0.409 2.518
O -1.846 -0.787 0.808
H -3.817 -0.425 0.949
H 0.081 -2.168 0.162
C 2.151 1.336 -1.774
C 1.859 0.577 -0.647
C 0.465 -1.201 0.484
O 0.904 0.412 2.583
H 2.943 2.073 -1.741
H 0.012 0.229 -3.939
H 2.409 0.725 0.272
H 0.862 0.961 3.368
C 0.841 -0.368 -0.716
C -2.917 -0.117 1.471
N -0.469 0.249 2.278
C 0.161 -0.495 -1.923
C -0.613 -0.526 1.274
H 1.328 -1.351 1.125
N 1.507 1.221 -2.938
H -2.785 0.961 1.409
H -0.643 -1.210 -2.031
C 0.527 0.314 -2.992

Bonds of each atom but hydrogen, with their lengths:
O2: C14 1.427, C17 1.344
C5: C6 1.390, H9 1.082, N19 1.335
C6: C5 1.390, H11 1.081, C13 1.391
C7: H4 1.089, C13 1.508, C17 1.497, H18 1.085
O8: H12 0.959, N15 1.416
C13: C6 1.391, C7 1.508, C16 1.391
C14: H1 1.088, O2 1.427, H3 1.085, H20 1.088
N15: O8 1.416, C17 1.276
C16: C13 1.391, H21 1.081, C22 1.390
C17: O2 1.344, C7 1.497, N15 1.276
N19: C5 1.335, C22 1.336
C22: H10 1.081, C16 1.390, N19 1.336

Double bond: N15=C17
Aromatic bonds: C5:C6, C5:N19, C6:C13, C13:C16, C16:C22, N19:C22

C17=N15 E: O2 and O8 on opposite sides

SMILES: CO/C(Cc1ccncc1)=N/O

Atoms in the order of the SMILES: C14, O2, C17, C7, C13, C16, C22, N19, C5, C6, N15, O8

21
C10H8O3
H 3.510 -1.240 1.701
H -2.438 -1.882 -0.890
H 1.787 1.300 3.879
C -1.843 -1.089 -1.321
C -0.282 0.960 -2.364
H 0.522 1.159 -0.373
H 0.328 1.758 -2.763
C 2.094 -0.167 2.314
O -0.923 -0.788 0.819
C -1.168 0.281 -3.188
O 1.307 -0.781 1.396
H -0.817 1.176 2.941
C -0.951 -0.397 -0.511
C -0.165 0.628 -1.016
H -1.250 0.546 -4.232
C 0.040 0.632 2.591
C 1.398 0.700 3.080
C 0.046 -0.269 1.590
O 3.393 -0.500 2.302
C -1.948 -0.745 -2.661
H -2.641 -1.280 -3.293

Bonds of each atom but hydrogen, with their lengths:
C4: H2 1.081, C13 1.389, C20 1.387
C5: H7 1.081, C10 1.387, C14 1.393
C8: O11 1.356, C17 1.350, O19 1.341
O9: C13 1.387, C18 1.343
C10: C5 1.387, H15 1.080, C20 1.392
O11: C8 1.356, C18 1.375
C13: C4 1.389, O9 1.387, C14 1.387
C14: C5 1.393, H6 1.080, C13 1.387
C16: H12 1.074, C17 1.445, C18 1.347
C17: H3 1.072, C8 1.350, C16 1.445
C18: O9 1.343, O11 1.375, C16 1.347
O19: H1 0.960, C8 1.341
C20: C4 1.387, C10 1.392, H21 1.080

Aromatic bonds: C4:C13, C4:C20, C5:C10, C5:C14, C8:O11, C8:C17, C10:C20, O11:C18, C13:C14, C16:C17, C16:C18

SMILES: Oc1ccc(Oc2ccccc2)o1

Atoms in the order of the SMILES: O19, C8, C17, C16, C18, O9, C13, C4, C20, C10, C5, C14, O11